Calculated bonds broken and formed (isolated molecules, 298.15 K, bond dissociation enthalpies in kJ/mol, ±2 kJ/mol)

CC(CC#N)CC(=O)O + Cl -> CC(CCl)CC#N + O=CO: ΔH 55 kJ/mol
  broken: C-C in CC(CC#N)CC(=O)O 394, Cl-H in Cl 431
  formed: C-Cl in CC(CCl)CC#N 358, C-H in O=CO 412